Calculated bond strengths (gas phase, 298.15 K, from a machine-learned potential, ±0.02 eV)

C#CCC=CNC(C)=O

| bond | radicals formed | bond dissociation enthalpy (eV) |
| --- | --- | --- |
| C-H | [C]#CCC=CNC(C)=O + [H] (hydrogen atom) | 5.774 |
| C-H | C#CCC=[C]NC(C)=O + [H] (hydrogen atom) | 4.849 |
| C-H | C#CC[C]=CNC(C)=O + [H] (hydrogen atom) | 4.839 |
| C-N | [CH]=CCC#C + CC([NH])=O | 4.812 |
| C-C | [C]#C + [CH2]C=CNC(C)=O | 4.676 |
| C-H | C#CCC=CNC([CH2])=O + [H] (hydrogen atom) | 4.244 |
| N-H | C#CCC=C[N]C(C)=O + [H] (hydrogen atom) | 4.104 |
| C-C | C#C[CH2] + [CH]=CNC(C)=O | 3.935 |
| C-C | C#CCC=CN[C]=O + [CH3] (methyl radical) | 3.877 |
| C-N | C#CCC=C[NH] + C[C]=O (acetyl radical) | 3.548 |
| C-H | C#C[CH]C=CNC(C)=O + [H] (hydrogen atom) | 3.353 |

CC(=O)C(O)C(O)C=O

| bond | radicals formed | bond dissociation enthalpy (eV) |
| --- | --- | --- |
| O-H | CC(=O)C(O)C([O])C=O + [H] (hydrogen atom) | 4.797 |
| O-H | CC(=O)C([O])C(O)C=O + [H] (hydrogen atom) | 4.745 |
| C-H | [CH2]C(=O)C(O)C(O)C=O + [H] (hydrogen atom) | 4.155 |
| C-H | CC(=O)C(O)C(O)[C]=O + [H] (hydrogen atom) | 3.969 |
| C-O | CC(=O)[CH]C(O)C=O + [OH] (hydroxyl radical) | 3.895 |
| C-O | CC(=O)C(O)[CH]C=O + [OH] (hydroxyl radical) | 3.827 |
| C-C | [CH3] (methyl radical) + O=[C]C(O)C(O)C=O | 3.823 |
| C-H | CC(=O)[C](O)C(O)C=O + [H] (hydrogen atom) | 3.579 |
| C-C | C[C]=O (acetyl radical) + O=CC(O)[CH]O | 3.477 |
| C-H | CC(=O)C(O)[C](O)C=O + [H] (hydrogen atom) | 3.476 |
| C-C | CC(=O)C(O)[CH]O + [CH]=O (formyl radical) | 3.443 |
| C-C | CC(=O)[CH]O + O=C[CH]O | 2.302 |

CCSCC(C)=O

| bond | radicals formed | bond dissociation enthalpy (eV) |
| --- | --- | --- |
| C-H | [CH2]CSCC(C)=O + [H] (hydrogen atom) | 4.353 |
| C-H | [CH2]C(=O)CSCC + [H] (hydrogen atom) | 4.163 |
| C-H | C[CH]SCC(C)=O + [H] (hydrogen atom) | 4.067 |
| C-C | CCSC[C]=O + [CH3] (methyl radical) | 3.715 |
| C-H | CCS[CH]C(C)=O + [H] (hydrogen atom) | 3.678 |
| C-C | [CH3] (methyl radical) + [CH2]SCC(C)=O | 3.614 |
| C-C | [CH2]SCC + C[C]=O (acetyl radical) | 3.313 |
| C-S | [CH2]C (ethyl radical) + CC(=O)C[S] | 3.258 |
| C-S | CC[S] + [CH2]C(C)=O | 2.971 |